Electron affinities of radicals (calculated, isolated molecules, 298.15 K, machine-learned potential, ±0.5 kcal/mol)

radical,anion,electron affinity (kcal/mol)
CCC(=O)C=C[O],CCC(=O)C=C[O-],65.8
C(=Nc1ccccc1)C1CCCCC[N]C1,C(=Nc1ccccc1)C1CCCCC[N-]C1,23.3